# Vibrations of COc1ccc(Cc2ccccc2)cc1, C14H14O, calculated (isolated molecules, harmonic)

Frequencies (harmonic, cm-1): 10, 17, 48, 88, 151, 191, 224, 260, 304, 339, 346, 410, 422, 434, 485, 516, 542, 607, 628, 648, 709, 719, 735, 782, 814, 828, 847, 854, 858, 915, 940, 955, 979, 987, 1004, 1019, 1032, 1050, 1084, 1099, 1126, 1172, 1183, 1195, 1197, 1199, 1214, 1224, 1233, 1281, 1307, 1337, 1341, 1361, 1370, 1453, 1479, 1481, 1491, 1506, 1518, 1533, 1554, 1629, 1634, 1654, 1666, 3020, 3033, 3076, 3087, 3156, 3170, 3172, 3172, 3174, 3186, 3195, 3205, 3207, 3218
Zero-point energy: 6.589 eV
Entropy at 298.15 K (vibrations below 60 cm^-1 counted as 60): 472.0 J/(mol K)
Rotational constants (GHz): 1.714, 0.262, 0.256